## Bond dissociation enthalpies of NCc1cnn[nH]1 (calculated, isolated molecules, 298.15 K, from a machine-learned potential, ±0.4 kcal/mol)

bond: radicals formed | bond dissociation enthalpy (kcal/mol)
C-H: NCc1[c]nn[nH]1 + hydrogen atom, [H] | 119.5
C-C: [CH2]N + [c]1cnn[nH]1 | 106.1
N-H: NCC1=CN=N[N]1 + hydrogen atom, [H] | 105.9
N-H: [NH]Cc1cnn[nH]1 + hydrogen atom, [H] | 100.5
C-H: N[CH]c1cnn[nH]1 + hydrogen atom, [H] | 84.0
C-N: amino radical, [NH2] + [CH2]c1cnn[nH]1 | 75.1